## Bond strengths of COC(=O)c1cccc(C(=O)OCCO)c1 (calculated, gas phase, 298.15 K, ±0.6 kcal/mol)

bond,radicals formed,bond dissociation enthalpy (kcal/mol)
C-O,[CH3] + [O]C(=O)c1cccc(C(=O)OCCO)c1,88.2
C-O,C[O] + O=[C]c1cccc(C(=O)OCCO)c1,101.0
C-C,CO[C]=O + O=C(OCCO)c1c[c]ccc1,107.6
C-C,COC(=O)c1c[c]ccc1 + O=[C]OCCO,107.7
C-O,COC(=O)c1cccc([C]=O)c1 + [O]CCO,100.5
C-O,COC(=O)c1cccc(C([O])=O)c1 + [CH2]CO,90.7
C-C,[CH2]OC(=O)c1cccc(C(=O)OC)c1 + [CH2]O,87.0
C-O,[CH2]COC(=O)c1cccc(C(=O)OC)c1 + [OH],95.5
C-H,[CH2]OC(=O)c1cccc(C(=O)OCCO)c1 + [H],99.3
C-H,COC(=O)c1[c]ccc(C(=O)OCCO)c1 + [H],113.9
C-H,COC(=O)c1c[c]cc(C(=O)OCCO)c1 + [H],113.4
C-H,COC(=O)c1cc[c]c(C(=O)OCCO)c1 + [H],113.9
C-H,COC(=O)c1cccc(C(=O)O[CH]CO)c1 + [H],99.0
C-H,COC(=O)c1cccc(C(=O)OC[CH]O)c1 + [H],91.1
O-H,COC(=O)c1cccc(C(=O)OCC[O])c1 + [H],106.6
C-H,COC(=O)c1[c]c(C(=O)OCCO)ccc1 + [H],115.0